**Calculated geometry (gas phase, Å, at the energy minimum)**

CC(=O)O/C(=N/O)n1c(O)nc(O)c1[C@@](C)(CO)OC(F)(F)F, C10H12F3N3O7

35
CC(=O)O/C(=N/O)n1c(O)nc(O)c1[C@@](C)(CO)OC(F)(F)F
C 3.482 -0.733 1.023
C 2.671 0.340 0.378
O 2.577 1.485 0.703
O 2.019 -0.171 -0.731
C 1.224 0.697 -1.421
N 1.517 0.868 -2.646
O 0.539 1.598 -3.309
N 0.126 1.251 -0.758
C -0.021 2.585 -0.558
O 0.831 3.436 -1.114
N -1.020 2.889 0.219
C -1.560 1.678 0.566
O -2.640 1.645 1.367
C -0.904 0.618 0.008
C -1.192 -0.841 0.028
C -2.596 -1.126 0.537
C -1.010 -1.478 -1.353
O -1.296 -2.857 -1.350
O -0.166 -1.570 0.821
C -0.266 -1.640 2.151
F -0.556 -0.476 2.730
F -1.183 -2.522 2.565
F 0.910 -2.052 2.627
H 4.274 -1.033 0.339
H 2.857 -1.599 1.218
H 3.909 -0.353 1.943
H 0.899 1.653 -4.198
H 0.623 4.306 -0.759
H -2.845 2.561 1.577
H -2.754 -0.754 1.543
H -3.302 -0.622 -0.120
H -2.780 -2.195 0.501
H -1.712 -1.005 -2.038
H 0.002 -1.304 -1.717
H -0.655 -3.278 -0.772

Rotational constants (GHz): 0.351, 0.241, 0.217

CP(C)[C@@H](CN)CCCl, C6H15ClNP

24
CP(C)[C@@H](CN)CCCl
C 2.324 -0.059 0.689
P 1.033 0.713 -0.365
C 1.031 2.391 0.383
C -0.486 0.021 0.460
C -1.757 0.631 -0.133
N -1.908 0.314 -1.553
C -0.499 -1.516 0.490
C -0.245 -2.197 -0.842
Cl -0.160 -3.972 -0.605
H 2.439 -1.114 0.445
H 2.089 0.038 1.751
H 3.275 0.435 0.492
H 1.972 2.885 0.144
H 0.916 2.353 1.468
H 0.226 2.992 -0.039
H -0.442 0.353 1.505
H -2.616 0.210 0.394
H -1.758 1.708 0.072
H -1.137 0.704 -2.081
H -2.756 0.727 -1.915
H 0.255 -1.862 1.199
H -1.465 -1.851 0.874
H 0.706 -1.903 -1.279
H -1.038 -2.002 -1.553

Rotational constants (GHz): 1.589, 0.659, 0.520

O=CCOC(=O)OCC(=O)O, C5H6O6

17
O=CCOC(=O)OCC(=O)O
O 3.077 -0.674 0.714
C 2.656 -0.313 1.780
C 1.215 -0.448 2.205
O 0.425 -1.080 1.217
C 0.152 -0.296 0.173
O 0.427 0.867 0.069
O -0.490 -1.035 -0.734
C -0.929 -0.294 -1.854
C -2.107 0.583 -1.498
O -2.658 0.617 -0.436
O -2.470 1.315 -2.566
H 3.313 0.147 2.539
H 0.825 0.540 2.451
H 1.162 -1.081 3.089
H -0.131 0.324 -2.259
H -1.240 -1.023 -2.597
H -3.226 1.851 -2.293

Rotational constants (GHz): 3.073, 0.551, 0.530

CCOC#C[C@@H](CO)c1nncn1C(N)=O, C9H12N4O3

28
CCOC#C[C@@H](CO)c1nncn1C(N)=O
C 3.419 -1.775 2.824
C 2.700 -1.317 1.585
O 1.892 -0.164 1.955
C 1.186 0.296 0.967
C 0.534 0.717 0.044
C -0.257 1.215 -1.088
C 0.616 1.411 -2.341
O 1.246 0.233 -2.764
C -1.402 0.293 -1.400
N -1.441 -0.467 -2.458
N -2.639 -1.165 -2.455
C -3.286 -0.789 -1.395
N -2.561 0.125 -0.668
C -3.083 0.722 0.521
N -2.165 1.341 1.294
O -4.265 0.661 0.745
H 4.060 -0.986 3.210
H 4.036 -2.638 2.585
H 2.708 -2.060 3.596
H 3.386 -1.004 0.799
H 2.032 -2.080 1.189
H -0.668 2.195 -0.825
H 1.399 2.124 -2.094
H -0.014 1.835 -3.128
H 0.536 -0.364 -3.034
H -4.260 -1.119 -1.084
H -2.520 1.681 2.170
H -1.191 1.079 1.249

Rotational constants (GHz): 0.677, 0.326, 0.263

C#CCCC(=C=O)Cc1ccccc1, C13H12O

26
C#CCCC(=C=O)Cc1ccccc1
C -0.536 -0.026 3.466
C -0.558 0.667 2.480
C -0.515 1.503 1.284
C 0.932 1.829 0.874
C 1.769 0.623 0.527
C 2.532 0.067 1.443
O 3.228 -0.422 2.240
C 1.710 0.002 -0.852
C 0.340 -0.531 -1.199
C -0.393 0.016 -2.248
C -1.673 -0.451 -2.541
C -2.229 -1.474 -1.784
C -1.499 -2.031 -0.736
C -0.226 -1.561 -0.446
H -0.531 -0.635 4.335
H -1.049 2.436 1.474
H -1.032 0.993 0.470
H 1.401 2.389 1.682
H 0.907 2.487 0.002
H 2.444 -0.802 -0.922
H 1.996 0.756 -1.591
H 0.037 0.815 -2.838
H -2.232 -0.013 -3.357
H -3.223 -1.836 -2.006
H -1.927 -2.826 -0.142
H 0.327 -1.976 0.387

Rotational constants (GHz): 1.050, 0.498, 0.441

CCCC(=O)/C=C\CC(C)=O, C9H14O2

25
CCCC(=O)/C=C\CC(C)=O
C 2.140 -3.904 1.281
C 1.597 -2.775 0.418
C 0.791 -1.780 1.231
C 0.240 -0.629 0.421
O 0.439 -0.534 -0.778
C -0.547 0.372 1.175
C -1.083 1.478 0.641
C -0.995 1.896 -0.790
C -1.675 3.220 -1.071
C -1.652 3.671 -2.508
O -2.206 3.877 -0.203
H 1.331 -4.457 1.759
H 2.787 -3.518 2.069
H 2.721 -4.609 0.688
H 2.414 -2.249 -0.076
H 0.971 -3.174 -0.380
H -0.054 -2.270 1.727
H 1.394 -1.356 2.040
H -0.682 0.186 2.234
H -1.634 2.153 1.284
H -1.418 1.133 -1.449
H 0.047 1.963 -1.116
H -2.198 2.958 -3.125
H -2.103 4.654 -2.595
H -0.626 3.694 -2.877

Rotational constants (GHz): 3.831, 0.356, 0.329